A relaxed molecule: calculated positions (Å); atoms in no particular order

atom x y z
H1 -0.089 2.918 -0.365
C2 -0.618 -0.505 0.249
H3 -0.894 -1.731 -2.210
H4 -2.443 -3.413 -0.144
H5 4.113 1.663 0.211
H6 -2.690 -0.949 0.140
C7 -1.619 -2.801 0.223
H8 0.285 -0.248 1.915
O9 2.309 2.687 0.153
O10 1.852 0.715 1.115
H11 -2.643 -1.939 -2.155
C12 1.490 1.675 0.467
C13 0.131 1.907 -0.053
C14 3.646 2.545 0.642
H15 0.317 -0.876 -0.186
H16 -0.688 -3.234 -0.150
C17 -0.796 0.945 -0.142
H18 -1.951 -0.320 -2.181
O19 -0.566 -0.626 1.661
C20 -1.818 -1.328 -1.790
H21 -1.602 -2.846 1.308
H22 4.166 3.444 0.333
C23 -1.763 -1.367 -0.266
H24 3.644 2.452 1.725
H25 -1.775 1.235 -0.509

SMILES: COC(=O)/C=C\[C@@H](O)C(C)C